**Conformers, computed (isolated molecules, atoms numbered as in the SMILES, hydrogens last, machine-learned potential, ±0.004 eV)**

NC(=O)c1cnc(Cl)c(C[C@@H](CO)NO)c1/C=N\O:

| conformer | shape | relative energy (eV) |
| --- | --- | --- |
| 1 | H20-N1-C2-O3 167°; N1-C2-C4-C5 142°; C7-C9-C10-C11 99°; C9-C10-C11-C12 -49°; C10-C11-C12-O13 -177°; hydrogen bond O15-H···N18 2.20 Å | 0.000 |
| 2 | H20-N1-C2-O3 162°; N1-C2-C4-C5 -34°; C7-C9-C10-C11 -90°; C9-C10-C11-C12 158°; C10-C11-C12-O13 -180° | 0.006 |
| 3 | H20-N1-C2-O3 2°; N1-C2-C4-C5 135°; C7-C9-C10-C11 77°; C9-C10-C11-C12 70°; C10-C11-C12-O13 -178°; hydrogen bond N1-H···O19 2.16 Å | 0.058 |
| 4 | H20-N1-C2-O3 -161°; N1-C2-C4-C5 42°; C7-C9-C10-C11 -68°; C9-C10-C11-C12 -173°; C10-C11-C12-O13 -62°; hydrogen bond O15-H···O19 1.97 Å | 0.075 |

COc1ncnnc1C(=O)O:

| conformer | shape | relative energy (eV) |
| --- | --- | --- |
| 1 | C1-O2-C3-N4 0°; N7-C8-C9-O10 -179°; C8-C9-O11-H16 0°; hydrogen bond O11-H···N7 1.96 Å | 0.000 |
| 2 | C1-O2-C3-N4 1°; N7-C8-C9-O10 -140°; C8-C9-O11-H16 -177° | 0.129 |
| 3 | C1-O2-C3-N4 0°; N7-C8-C9-O10 -64°; C8-C9-O11-H16 179° | 0.158 |
| 4 | C1-O2-C3-N4 -1°; N7-C8-C9-O10 -2°; C8-C9-O11-H16 1° | 0.236 |

COCC[P@@H]F:

| conformer | shape | relative energy (eV) |
| --- | --- | --- |
| 1 | C1-O2-C3-C4 176°; O2-C3-C4-P5 -68°; C3-C4-P5-F6 -53° | 0.000 |
| 2 | C1-O2-C3-C4 -178°; O2-C3-C4-P5 -179°; C3-C4-P5-F6 -51° | 0.003 |
| 3 | C1-O2-C3-C4 -178°; O2-C3-C4-P5 54°; C3-C4-P5-F6 175° | 0.005 |
| 4 | C1-O2-C3-C4 177°; O2-C3-C4-P5 176°; C3-C4-P5-F6 77° | 0.024 |
| 5 | C1-O2-C3-C4 -175°; O2-C3-C4-P5 66°; C3-C4-P5-F6 79° | 0.037 |

CN(/C=C/CCO)CS(C)(=O)=O:

| conformer | shape | relative energy (eV) |
| --- | --- | --- |
| 1 | C1-N2-C3-C4 -1°; C3-C4-C5-C6 105°; C4-C5-C6-O7 -63°; C5-C6-O7-H22 51°; C1-N2-C8-S9 -70° | 0.000 |
| 2 | C1-N2-C3-C4 2°; C3-C4-C5-C6 106°; C4-C5-C6-O7 -65°; C5-C6-O7-H22 -73°; C1-N2-C8-S9 69° | 0.041 |
| 3 | C1-N2-C3-C4 2°; C3-C4-C5-C6 -2°; C4-C5-C6-O7 65°; C5-C6-O7-H22 167°; C1-N2-C8-S9 71° | 0.062 |
| 4 | C1-N2-C3-C4 -1°; C3-C4-C5-C6 111°; C4-C5-C6-O7 177°; C5-C6-O7-H22 179°; C1-N2-C8-S9 -70° | 0.063 |
| 5 | C1-N2-C3-C4 2°; C3-C4-C5-C6 126°; C4-C5-C6-O7 61°; C5-C6-O7-H22 67°; C1-N2-C8-S9 68° | 0.080 |

CN(/C=C\CCO)CS(C)(=O)=O:

| conformer | shape | relative energy (eV) |
| --- | --- | --- |
| 1 | C1-N2-C3-C4 165°; C3-C4-C5-C6 107°; C4-C5-C6-O7 -64°; C5-C6-O7-H22 64°; C1-N2-C8-S9 68°; hydrogen bond O7-H···O11 2.14 Å | 0.000 |
| 2 | C1-N2-C3-C4 24°; C3-C4-C5-C6 109°; C4-C5-C6-O7 -58°; C5-C6-O7-H22 -50°; C1-N2-C8-S9 -82°; hydrogen bond O7-H···O11 2.06 Å | 0.002 |
| 3 | C1-N2-C3-C4 154°; C3-C4-C5-C6 117°; C4-C5-C6-O7 -64°; C5-C6-O7-H22 -169°; C1-N2-C8-S9 66° | 0.094 |
| 4 | C1-N2-C3-C4 -8°; C3-C4-C5-C6 104°; C4-C5-C6-O7 175°; C5-C6-O7-H22 -179°; C1-N2-C8-S9 76° | 0.143 |
| 5 | C1-N2-C3-C4 -8°; C3-C4-C5-C6 104°; C4-C5-C6-O7 179°; C5-C6-O7-H22 -63°; C1-N2-C8-S9 76° | 0.148 |

FC[C@@H](Br)c1ccccc1:

| conformer | shape | relative energy (eV) |
| --- | --- | --- |
| 1 | F1-C2-C3-Br4 176°; C2-C3-C5-C6 -54° | 0.000 |
| 2 | F1-C2-C3-Br4 63°; C2-C3-C5-C6 -64° | 0.019 |